Calculated positions (bohr), relaxed molecules. Atoms in the order of the SMILES, hydrogens last

**C=C/C=C(\C(=O)c1ccccc1)c1ccncc1**

Double bonds: C1=C2, C3=C4, C5=O6
Aromatic bonds: C7:C8, C7:C12, C8:C9, C9:C10, C10:C11, C11:C12, C13:C14, C13:C18, C14:C15, C15:N16, N16:C17, C17:C18

{"atoms": ["C", "C", "C", "C", "C", "O", "C", "C", "C", "C", "C", "C", "C", "C", "C", "N", "C", "C", "H", "H", "H", "H", "H", "H", "H", "H", "H", "H", "H", "H", "H"],
 "positions": [[-0.297, -8.601, -1.383], [-0.205, -6.098, -1.77], [-1.383, -4.323, -0.05], [-1.382, -1.785, -0.285], [-0.169, -0.546, -2.537], [-0.834, -1.081, -4.673], [1.869, 1.343, -2.077], [3.044, 1.57, 0.271], [4.98, 3.312, 0.611], [5.731, 4.844, -1.388], [4.563, 4.621, -3.736], [2.644, 2.871, -4.085], [-2.626, -0.123, 1.571], [-2.847, -0.763, 4.123], [-4.086, 0.875, 5.753], [-5.097, 3.078, 5.046], [-4.869, 3.687, 2.608], [-3.663, 2.183, 0.826], [-1.271, -9.386, 0.233], [0.586, -9.904, -2.679], [0.753, -5.358, -3.417], [-2.343, -5.145, 1.566], [2.459, 0.385, 1.828], [5.894, 3.478, 2.43], [7.228, 6.206, -1.119], [5.152, 5.812, -5.288], [1.722, 2.652, -5.894], [-2.031, -2.49, 4.846], [-4.262, 0.403, 7.736], [-5.692, 5.475, 2.05], [-3.565, 2.8, -1.12]]}

**C[S@](=O)[C@@](N)(C#N)CCC(=O)O**

Double bonds: S2=O3, C10=O11
Triple bond: C6#N7

{"atoms": ["C", "S", "O", "C", "N", "C", "N", "C", "C", "C", "O", "O", "H", "H", "H", "H", "H", "H", "H", "H", "H", "H"],
 "positions": [[2.762, -1.822, 4.742], [0.531, 0.712, 4.385], [-2.011, -0.366, 4.835], [0.669, 1.156, 0.847], [-1.165, 3.056, 0.195], [3.225, 2.048, 0.276], [5.291, 2.686, -0.055], [0.081, -1.327, -0.504], [-0.349, -0.964, -3.324], [-2.983, -0.096, -3.946], [-4.8, -0.293, -2.592], [-3.115, 0.861, -6.297], [2.991, -2.105, 6.763], [1.983, -3.519, 3.885], [4.563, -1.29, 3.898], [-0.83, 4.703, 1.11], [-2.919, 2.427, 0.652], [1.646, -2.628, -0.217], [-1.605, -2.126, 0.374], [1.0, 0.352, -4.154], [-0.095, -2.765, -4.3], [-4.865, 1.297, -6.577]]}

**C[S@](=O)CC(=O)OP(=O)(O)O**

Double bonds: S2=O3, C5=O6, P8=O9

{"atoms": ["C", "S", "O", "C", "C", "O", "O", "P", "O", "O", "O", "H", "H", "H", "H", "H", "H", "H"],
 "positions": [[-4.456, 0.259, -2.782], [-3.476, 0.98, 0.367], [-1.776, 3.222, 0.137], [-1.507, -1.766, 0.959], [0.564, -2.051, -0.981], [0.276, -3.238, -2.884], [2.788, -0.837, -0.58], [3.747, 0.747, 1.868], [2.875, -0.363, 4.231], [3.07, 3.515, 1.23], [6.674, 0.749, 1.448], [-5.653, 1.825, -3.361], [-2.82, 0.095, -4.012], [-5.534, -1.493, -2.761], [-2.747, -3.399, 0.842], [-0.77, -1.53, 2.864], [1.255, 3.697, 0.837], [7.496, -0.41, 2.578]]}